Calculated conformers (isolated molecules, atoms numbered as in the SMILES, hydrogens last, ±0.4 kJ/mol)

**NC[C@H]1C[C@H](S)C[C@@H]2CCO[C@@H]12**

conformer	shape	energy above the lowest (kJ/mol)
1	H13-N1-C2-C3 179°; N1-C2-C3-C4 161°; C4-C5-S6-H21 -62°; C2 on C3 axial; S6 on C5 equatorial; C9 on C8 equatorial; O11 on C12 equatorial; hydrogen bond N1-H···O11 2.20 Å	0.0
2	H13-N1-C2-C3 -67°; N1-C2-C3-C4 165°; C4-C5-S6-H21 59°; C2 on C3 axial; S6 on C5 equatorial; C9 on C8 equatorial; O11 on C12 equatorial; hydrogen bond N1-H···O11 2.21 Å	0.8
3	H13-N1-C2-C3 69°; N1-C2-C3-C4 67°; C4-C5-S6-H21 -63°; C2 on C3 axial; S6 on C5 equatorial; C9 on C8 equatorial; O11 on C12 equatorial	1.6
4	H13-N1-C2-C3 -60°; N1-C2-C3-C4 69°; C4-C5-S6-H21 58°; C2 on C3 axial; S6 on C5 equatorial; C9 on C8 equatorial; O11 on C12 equatorial	4.9
5	H13-N1-C2-C3 -85°; N1-C2-C3-C4 -64°; C4-C5-S6-H21 60°; C2 on C3 axial; S6 on C5 equatorial; C9 on C8 equatorial; O11 on C12 equatorial	9.1

**NC[C@H]1C[C@@H](S)C[C@H]2CCO[C@H]12**

conformer	shape	energy above the lowest (kJ/mol)
1	H13-N1-C2-C3 49°; N1-C2-C3-C4 171°; C4-C5-S6-H21 63°; C2 on C3 equatorial; S6 on C5 equatorial; C9 on C8 equatorial; O11 on C12 equatorial; hydrogen bond N1-H···O11 2.23 Å	0.0
2	H13-N1-C2-C3 -67°; N1-C2-C3-C4 172°; C4-C5-S6-H21 -58°; C2 on C3 equatorial; S6 on C5 equatorial; C9 on C8 equatorial; O11 on C12 equatorial; hydrogen bond N1-H···O11 2.23 Å	0.9
3	H13-N1-C2-C3 -173°; N1-C2-C3-C4 64°; C4-C5-S6-H21 61°; C2 on C3 equatorial; S6 on C5 equatorial; C9 on C8 equatorial; O11 on C12 equatorial	3.2
4	H13-N1-C2-C3 71°; N1-C2-C3-C4 65°; C4-C5-S6-H21 -55°; C2 on C3 equatorial; S6 on C5 equatorial; C9 on C8 equatorial; O11 on C12 equatorial	3.3
5	H13-N1-C2-C3 85°; N1-C2-C3-C4 -57°; C4-C5-S6-H21 64°; C2 on C3 equatorial; S6 on C5 equatorial; C9 on C8 equatorial; O11 on C12 equatorial	3.7

**NC[C@H]1C[C@H]([N+](=O)[O-])[C@@H](Br)CC[C@@H]1S**

conformer	shape	energy above the lowest (kJ/mol)
1	H15-N1-C2-C3 -156°; N1-C2-C3-C4 -62°; C4-C5-N6-O7 -76°; C12-C13-S14-H29 -61°	0.0
2	H15-N1-C2-C3 162°; N1-C2-C3-C4 -63°; C4-C5-N6-O7 -83°; C12-C13-S14-H29 50°	0.3
3	H15-N1-C2-C3 -85°; N1-C2-C3-C4 -64°; C4-C5-N6-O7 -83°; C12-C13-S14-H29 -69°	0.6
4	H15-N1-C2-C3 -88°; N1-C2-C3-C4 56°; C4-C5-N6-O7 -77°; C12-C13-S14-H29 66°	4.3

**NC[C@H]1C[C@@H]([N+](=O)[O-])[C@H](Br)CC[C@@H]1S**

conformer	shape	energy above the lowest (kJ/mol)
1	H15-N1-C2-C3 79°; N1-C2-C3-C4 -61°; C4-C5-N6-O7 -100°; C12-C13-S14-H29 -65°	0.0
2	H15-N1-C2-C3 -157°; N1-C2-C3-C4 -62°; C4-C5-N6-O7 77°; C12-C13-S14-H29 -58°	2.3
3	H15-N1-C2-C3 155°; N1-C2-C3-C4 -60°; C4-C5-N6-O7 79°; C12-C13-S14-H29 -66°	3.7
4	H15-N1-C2-C3 79°; N1-C2-C3-C4 180°; C4-C5-N6-O7 75°; C12-C13-S14-H29 -163°	6.4
5	H15-N1-C2-C3 -64°; N1-C2-C3-C4 70°; C4-C5-N6-O7 -97°; C12-C13-S14-H29 -176°	7.2